**Reaction enthalpies from bond strengths (computed, gas phase, 298.15 K, bond dissociation enthalpies in kJ/mol, machine-learned potential, ±2 kJ/mol)**

CN(C)C1CC(C(=O)O)CCC1=O + F → O=C1CCC(C(=O)O)CC1F + CNC: ΔH 41.4 kJ/mol
  broken: C-N in CN(C)C1CC(C(=O)O)CCC1=O 293.8, F-H in F 570.3
  formed: C-F in O=C1CCC(C(=O)O)CC1F 430.1, N-H in CNC 392.6